Reaction energies, calculated (gas phase, 298.15 K, ±0.03 eV)

reaction	type	reaction enthalpy (eV)	ΔG (eV)
CC(=O)N1CCOC(Br)C1 + Cl -> CC(=O)N1CCOC(Cl)C1 + Br	exchange of bromine for chlorine	0.077	0.074
CC(=O)N1CCOC(Br)C1 + N -> CC(=O)N1CCOC(N)C1 + Br	exchange of bromine for amino	0.004	0.014
CC(=O)N1CCOC(Br)C1 + ClCl -> O=C(CCl)N1CCOC(Br)C1 + Cl	chlorination of a saturated carbon	-1.082	-1.054
CC(=O)N1CCOC(Br)C1 -> CC(=O)N1C=COCC1 + Br	loss of hydrogen bromide	0.572	0.075
CC(=O)N1CCOC(Br)C1 + C -> CC + O=CN1CCOC(Br)C1	exchange of groups with methane	0.324	0.283
CC(=O)N1CCOC(Br)C1 + ClCl -> CC(=O)N1CC(Br)OCC1Cl + Cl	chlorination of a saturated carbon	-1.326	-1.303